**Bond lengths and angles (computed, isolated molecules, atoms numbered as in the SMILES, hydrogens last)**

C#C[C@H]1C[C@H](/C=C\[C@]2(O)OC[C@H](F)[C@H]2N(C)C)[C@H](OC)C1

| bond | length (Å) |
| --- | --- |
| C1#C2 | 1.206 |
| C2-C3 | 1.464 |
| C3-C4 | 1.541 |
| C4-C5 | 1.550 |
| C5-C6 | 1.495 |
| C6=C7 | 1.334 |
| C7-C8 | 1.506 |
| C8-O9 | 1.415 |
| C8-O10 | 1.410 |
| O10-C11 | 1.422 |
| C11-C12 | 1.523 |
| C12-F13 | 1.390 |
| C12-C14 | 1.531 |
| C14-N15 | 1.456 |
| N15-C16 | 1.461 |
| N15-C17 | 1.460 |
| C5-C18 | 1.563 |
| C18-O19 | 1.410 |
| O19-C20 | 1.413 |
| C18-C21 | 1.520 |
| C21-C3 | 1.532 |
| C14-C8 | 1.546 |

| angle | value (degrees) |
| --- | --- |
| C1-C2-C3 | 178.7 |
| C2-C3-C4 | 111.8 |
| C2-C3-C21 | 111.4 |
| C4-C3-C21 | 101.9 |
| C3-C4-C5 | 105.9 |
| C4-C5-C6 | 110.0 |
| C4-C5-C18 | 104.6 |
| C6-C5-C18 | 112.1 |
| C5-C6-C7 | 127.0 |
| C6-C7-C8 | 125.1 |
| C7-C8-O9 | 112.8 |
| C7-C8-O10 | 106.9 |
| C7-C8-C14 | 115.5 |
| O9-C8-O10 | 109.8 |

C#C[C@H]1C[C@H](/C=C\[C@@]2(O)OC[C@H](F)[C@@H]2N(C)C)[C@@H](OC)C1

| bond | length (Å) |
| --- | --- |
| C1#C2 | 1.206 |
| C2-C3 | 1.462 |
| C3-C4 | 1.547 |
| C4-C5 | 1.528 |
| C5-C6 | 1.492 |
| C6=C7 | 1.335 |
| C7-C8 | 1.509 |
| C8-O9 | 1.398 |
| C8-O10 | 1.421 |
| O10-C11 | 1.423 |
| C11-C12 | 1.509 |
| C12-F13 | 1.393 |
| C12-C14 | 1.526 |
| C14-N15 | 1.448 |
| N15-C16 | 1.456 |
| N15-C17 | 1.456 |
| C5-C18 | 1.533 |
| C18-O19 | 1.412 |
| O19-C20 | 1.413 |
| C18-C21 | 1.530 |
| C21-C3 | 1.554 |
| C14-C8 | 1.556 |

| angle | value (degrees) |
| --- | --- |
| C1-C2-C3 | 178.7 |
| C2-C3-C4 | 111.1 |
| C2-C3-C21 | 111.6 |
| C4-C3-C21 | 104.5 |
| C3-C4-C5 | 103.7 |
| C4-C5-C6 | 113.3 |
| C4-C5-C18 | 101.3 |
| C6-C5-C18 | 115.6 |
| C5-C6-C7 | 127.5 |
| C6-C7-C8 | 126.3 |
| C7-C8-O9 | 107.0 |
| C7-C8-O10 | 107.3 |
| C7-C8-C14 | 116.8 |
| O9-C8-O10 | 111.5 |

C#C[C@H]1C[C@H](/C=N/O)C[C@@H]1N(C)CCC

| bond | length (Å) |
| --- | --- |
| C1#C2 | 1.206 |
| C2-C3 | 1.461 |
| C3-C4 | 1.546 |
| C4-C5 | 1.529 |
| C5-C6 | 1.487 |
| C6=N7 | 1.273 |
| N7-O8 | 1.404 |
| C5-C9 | 1.529 |
| C9-C10 | 1.531 |
| C10-N11 | 1.459 |
| N11-C12 | 1.455 |
| N11-C13 | 1.464 |
| C13-C14 | 1.522 |
| C14-C15 | 1.521 |
| C10-C3 | 1.563 |

| angle | value (degrees) |
| --- | --- |
| C1-C2-C3 | 178.7 |
| C2-C3-C4 | 111.8 |
| C2-C3-C10 | 112.2 |
| C4-C3-C10 | 105.6 |
| C3-C4-C5 | 104.2 |
| C4-C5-C6 | 113.5 |
| C4-C5-C9 | 101.6 |
| C6-C5-C9 | 113.4 |
| C5-C6-N7 | 120.0 |
| C6-N7-O8 | 110.6 |
| C5-C9-C10 | 104.0 |
| C9-C10-N11 | 113.5 |
| C9-C10-C3 | 104.6 |
| N11-C10-C3 | 111.5 |